Calculated reaction thermochemistry (gas phase, 298.15 K, ±0.5 to 1.3 kcal/mol)

reaction: type; reaction enthalpy (kcal/mol)
COCC(C)(C)O + methane, C → ethane, CC + COCC(C)O: exchange of groups with methane; 6.7
COCC(C)(C)O + chlorine, ClCl → CC(C)(O)COCCl + hydrogen chloride, Cl: chlorination of a saturated carbon; -32.1
COCC(C)(C)O + chlorine, ClCl → COC(Cl)C(C)(C)O + hydrogen chloride, Cl: chlorination of a saturated carbon; -34.2
COCC(C)(C)O → COC=C(C)C + water, O: loss of water; 11.6
OC(S)c1cccs1 + chlorine, ClCl → OC(S)(Cl)c1cccs1 + hydrogen chloride, Cl: chlorination of a saturated carbon; -29.9
OC(S)c1cccs1 + chlorine, ClCl → OC(S)c1ccc(Cl)s1 + hydrogen chloride, Cl: chlorination of the aromatic ring; -25.4
OC(S)c1cccs1 + methane, C → 2-methylthiophene, Cc1cccs1 + OCS: exchange of groups with methane; 3.9
OC(S)c1cccs1 → O=C(S)c1cccs1 + hydrogen, [H][H]: loss of hydrogen from the alcohol; 6.0
CN(CC(=O)Oc1ccccc1)c1ncccc1Oc1ccco1 + nitric acid, O[N+](=O)[O-] → CN(CC(=O)Oc1ccccc1)c1ncccc1Oc1cc([N+](=O)[O-])co1 + water, O: nitration of the aromatic ring with nitric acid; -27.4
CN(CC(=O)Oc1ccccc1)c1ncccc1Oc1ccco1 + chlorine, ClCl → CN(CC(=O)Oc1ccccc1)c1ncccc1Oc1cc(Cl)co1 + hydrogen chloride, Cl: chlorination of the aromatic ring; -26.3
CN(CC(=O)Oc1ccccc1)c1ncccc1Oc1ccco1 + methane, C → CCN(C)c1ncccc1Oc1ccco1 + O=COc1ccccc1: exchange of groups with methane; 9.2
CN(CC(=O)Oc1ccccc1)c1ncccc1Oc1ccco1 + water, O → CN(CC(=O)O)c1ncccc1Oc1ccco1 + phenol, Oc1ccccc1: hydrolysis of the C(=O)-O bond; -1.2
O=C(Nc1ncc[nH]1)c1ccc(C=NO)c2nnncc12 + methane, C → C=NO + Cc1ccc(C(=O)Nc2ncc[nH]2)c2cnnnc12: exchange of groups with methane; 6.0
O=C(Nc1ncc[nH]1)c1ccc(C=NO)c2nnncc12 + chlorine, ClCl → O=C(Nc1ncc[nH]1)c1cc(Cl)c(C=NO)c2nnncc12 + hydrogen chloride, Cl: chlorination of the aromatic ring; -23.7
O=C(Nc1ncc[nH]1)c1ccc(C=NO)c2nnncc12 + nitric acid, O[N+](=O)[O-] → O=C(Nc1ncc[nH]1)c1c([N+](=O)[O-])cc(C=NO)c2nnncc12 + water, O: nitration of the aromatic ring with nitric acid; -21.7
O=C(Nc1ncc[nH]1)c1ccc(C=NO)c2nnncc12 + hydrogen, [H][H] → O=C(Nc1ncc[nH]1)c1ccc(CNO)c2nnncc12: hydrogenation of the C=N bond; -12.8
C=CC(OC=CCN)N(C)C + hydrogen, [H][H] → CCC(OC=CCN)N(C)C: hydrogenation of the C=C bond; -30.8
C=CC(OC=CCN)N(C)C + 1,3-butadiene, C=CC=C → CN(C)C(OC=CCN)C1CC=CCC1: Diels-Alder reaction with 1,3-butadiene; -40.3
C=CC(OC=CCN)N(C)C + water, O → CN(C)C(CCO)OC=CCN: addition of water to the C=C bond; -10.9
C=CC(OC=CCN)N(C)C + bromine, BrBr → CN(C)C(OC=CCN)C(Br)CBr: addition of bromine to the C=C bond; -27.1
C=CC1(N)CCC2CCOC2CC1 + chlorine, ClCl → C=CC1(N)CCC2CC(Cl)OC2CC1 + hydrogen chloride, Cl: chlorination of a saturated carbon; -34.7
C=CC1(N)CCC2CCOC2CC1 + chlorine, ClCl → C=CC1(N)CCC2OCCC2CC1Cl + hydrogen chloride, Cl: chlorination of a saturated carbon; -29.3
C=CC1(N)CCC2CCOC2CC1 + hydrogen, [H][H] → CCC1(N)CCC2CCOC2CC1: hydrogenation of the C=C bond; -29.0
C=CC1(N)CCC2CCOC2CC1 + water, O → CC(O)C1(N)CCC2CCOC2CC1: addition of water to the C=C bond; -12.6
NC(=O)CC(S)=NO + hydrogen, [H][H] → NC(=O)CC(S)NO: hydrogenation of the C=N bond; -12.2
NC(=O)CC(S)=NO + chlorine, ClCl → NC(=O)C(Cl)C(S)=NO + hydrogen chloride, Cl: chlorination of a saturated carbon; -24.6
NC(=O)CC(S)=NO + methane, C → CCC(S)=NO + formamide, NC=O: exchange of groups with methane; 7.7
NC(=O)CC(S)=NO + water, O → ammonia, N + O=C(O)CC(S)=NO: hydrolysis of the C(=O)-N bond; 2.9
Nc1ccc(C#CCC2CCC2)cc1 + chlorine, ClCl → Nc1ccc(C#CCC2CCC2)c(Cl)c1 + hydrogen chloride, Cl: chlorination of the aromatic ring; -29.9
Nc1ccc(C#CCC2CCC2)cc1 + chlorine, ClCl → Nc1ccc(C#CC(Cl)C2CCC2)cc1 + hydrogen chloride, Cl: chlorination of a saturated carbon; -28.5
Nc1ccc(C#CCC2CCC2)cc1 + nitric acid, O[N+](=O)[O-] → Nc1ccc(C#CCC2CCC2)cc1[N+](=O)[O-] + water, O: nitration of the aromatic ring with nitric acid; -32.0
Nc1ccc(C#CCC2CCC2)cc1 + chlorine, ClCl → Nc1ccc(C#CCC2(Cl)CCC2)cc1 + hydrogen chloride, Cl: chlorination of a saturated carbon; -33.3